Computed geometry (isolated molecules, Å, at the energy minimum)

22
C6H13NOSi
H 1.056 -1.695 2.392
H -0.913 2.882 0.740
C 0.393 -1.537 1.544
C -1.785 0.032 -0.647
C -0.278 2.064 1.084
H 0.858 0.644 -2.491
H 0.076 2.210 -2.231
O 1.140 -2.173 -1.604
C 0.972 -0.640 0.414
H -1.696 -0.732 -1.421
H -2.257 -0.424 0.225
H -2.458 0.807 -1.016
H 1.996 -0.307 0.586
H 1.664 1.887 -1.533
H -0.601 -1.261 1.895
H -0.012 -3.560 0.603
C 0.900 -1.903 -0.455
N 0.392 -2.639 0.582
Si -0.114 0.755 -0.237
H 0.694 2.486 1.342
H -0.722 1.662 1.996
C 0.695 1.442 -1.766
SMILES: C[Si](C)(C)[C@H]1CNC1=O

22
C9H11FO
H -0.597 3.747 1.096
H 0.910 2.218 -0.163
H -0.188 -2.922 -2.839
H 0.477 -1.544 -3.745
C -1.477 0.802 2.524
H 1.453 -3.013 -3.515
H -0.501 -1.518 -0.917
C -0.632 -0.045 1.816
C 0.237 0.447 0.843
F -2.247 2.984 2.926
H -2.147 0.431 3.285
H 1.408 -1.339 0.670
C 0.422 -0.989 -1.188
C 1.121 -0.482 0.060
C 0.724 -2.355 -3.052
O 1.300 -1.854 -1.869
H -0.644 -1.105 2.030
H 0.141 -0.146 -1.832
C -1.440 2.155 2.241
C 0.239 1.818 0.586
H 2.038 0.026 -0.239
C -0.597 2.684 1.282
SMILES: COCCc1ccc(F)cc1

22
C7H13NO
H -2.580 -2.227 -0.304
C -0.580 -1.282 -0.463
C 1.759 2.288 -0.146
H 1.476 3.077 0.563
H -1.664 -2.678 -1.811
C -0.435 -2.689 0.044
H -0.129 1.220 1.946
H 2.827 2.386 -0.335
N -1.035 1.156 -0.033
H 2.125 0.732 1.297
H -1.678 -0.499 1.232
C 1.455 0.924 0.457
H 1.657 0.164 -0.298
O 1.106 2.470 -1.386
H 0.069 -0.978 -1.271
H -1.786 1.659 0.421
H 0.205 2.139 -1.268
H 0.326 -3.313 -0.398
H -0.602 -2.855 1.099
C -0.926 -0.211 0.504
C -1.623 -2.311 -0.798
C 0.032 0.829 0.948
SMILES: OCC[C@H]1N[C@H]1C1CC1

22
C7H13NO
H 1.216 -0.068 3.508
C -0.091 -1.114 -2.513
N -0.817 0.999 -0.642
C -0.164 0.107 0.334
H 0.532 1.584 1.770
H 0.308 -1.713 -3.331
H -0.374 -1.811 -1.716
H 1.320 1.422 -0.537
C 0.086 0.598 1.713
H -1.712 -0.400 2.536
O -1.222 -0.437 -3.017
H -0.910 1.927 -0.245
C 0.613 0.643 -0.802
H 1.232 0.524 -2.836
C 0.990 -0.162 -2.021
C -0.876 0.227 2.808
H -1.489 0.171 -2.313
H -0.521 -0.915 0.277
H 0.573 -1.422 2.478
H -1.083 0.960 3.572
C 0.495 -0.386 2.772
H 1.896 -0.731 -1.795
SMILES: OCC[C@H]1N[C@@H]1C1CC1

30
C11H10N6O3
N -0.671 2.741 2.947
N 2.027 0.000 1.332
C 2.384 0.688 2.419
N -0.810 -0.212 -0.843
O -0.337 3.329 3.966
H 3.927 -1.383 2.311
C 0.316 1.773 2.391
C -1.505 -0.737 -1.943
H -0.004 -2.132 -2.577
C 0.820 0.252 0.839
H -3.175 0.555 -1.547
C -0.985 -1.733 -2.771
H -3.598 -2.048 -4.923
H 4.766 -0.260 1.509
C -3.016 -1.681 -4.091
C 0.426 -0.544 -0.396
N 4.469 -0.536 2.438
C -1.750 -2.193 -3.838
H -1.276 0.498 -0.296
C 1.519 1.632 3.020
C -2.778 -0.218 -2.193
H 1.773 2.198 3.901
H -1.344 -2.965 -4.476
H 3.871 0.855 3.809
N 3.612 0.458 2.926
N -0.075 1.117 1.310
H -4.510 -0.277 -3.443
O -1.724 2.875 2.358
O 1.175 -1.368 -0.878
C -3.527 -0.687 -3.260
SMILES: NNc1cc([N+](=O)[O-])nc(C(=O)Nc2ccccc2)n1